Calculated conformers of CN(C)CNCC(C)(C)C (gas phase, atoms numbered as in the SMILES, hydrogens last, ±0.4 kJ/mol)

| conformer | shape | energy above the lowest (kJ/mol) |
| --- | --- | --- |
| 1 | C1-N2-C4-N5 68°; N2-C4-N5-C6 76°; C4-N5-C6-C7 -168°; N5-C6-C7-C8 63° | 0.00 |
| 2 | C1-N2-C4-N5 -171°; N2-C4-N5-C6 78°; C4-N5-C6-C7 -166°; N5-C6-C7-C8 65° | 0.24 |
| 3 | C1-N2-C4-N5 169°; N2-C4-N5-C6 -178°; C4-N5-C6-C7 -175°; N5-C6-C7-C8 -58° | 1.68 |
| 4 | C1-N2-C4-N5 -62°; N2-C4-N5-C6 174°; C4-N5-C6-C7 -176°; N5-C6-C7-C8 -178° | 5.97 |
| 5 | C1-N2-C4-N5 -62°; N2-C4-N5-C6 108°; C4-N5-C6-C7 -172°; N5-C6-C7-C8 63° | 6.67 |